Bond dissociation enthalpies, calculated (isolated molecules, 298.15 K, some bonds left out, ±0.02 eV)

**NCc1cnc(O)[nH]1**

bond: radicals formed | bond dissociation enthalpy (eV)
C-N: amino radical, [NH2] + [CH2]c1cnc(O)[nH]1 | 3.121
C-C: [CH2]N + Oc1nc[c][nH]1 | 4.582
C-O: NCc1cn[c][nH]1 + hydroxyl radical, [OH] | 5.161
N-H: [NH]Cc1cnc(O)[nH]1 + hydrogen atom, [H] | 4.379
C-H: N[CH]c1cnc(O)[nH]1 + hydrogen atom, [H] | 3.617
C-H: NCc1[c]nc(O)[nH]1 + hydrogen atom, [H] | 5.121
O-H: NCc1cnc([O])[nH]1 + hydrogen atom, [H] | 3.336
N-H: NCC1=CN=C(O)[N]1 + hydrogen atom, [H] | 3.744

**NCc1cncc(NC2CCCCC2)n1**

C-N: amino radical, [NH2] + [CH2]c1cncc(NC2CCCCC2)n1 | 3.208
C-C: [CH2]N + [c]1cncc(NC2CCCCC2)n1 | 4.021
C-N: [NH]c1cncc(CN)n1 + [CH]1CCCCC1 | 3.440
N-H: [NH]Cc1cncc(NC2CCCCC2)n1 + hydrogen atom, [H] | 4.342
C-H: N[CH]c1cncc(NC2CCCCC2)n1 + hydrogen atom, [H] | 3.339
C-H: NCc1[c]ncc(NC2CCCCC2)n1 + hydrogen atom, [H] | 4.744
C-H: NCc1cn[c]c(NC2CCCCC2)n1 + hydrogen atom, [H] | 4.566
N-H: NCc1cncc([N]C2CCCCC2)n1 + hydrogen atom, [H] | 4.013
C-H: NCc1cncc(N[C]2CCCCC2)n1 + hydrogen atom, [H] | 4.085
C-H: NCc1cncc(NC2[CH]CCCC2)n1 + hydrogen atom, [H] | 4.336
C-H: NCc1cncc(NC2C[CH]CCC2)n1 + hydrogen atom, [H] | 4.297
C-H: NCc1cncc(NC2CC[CH]CC2)n1 + hydrogen atom, [H] | 4.302

**NCc1cnccc1Cc1ccnc2c1CC(C(F)F)O2**

C-N: amino radical, [NH2] + [CH2]c1cnccc1Cc1ccnc2c1CC(C(F)F)O2 | 3.223
C-C: [CH2]N + FC(F)C1Cc2c(Cc3[c]cncc3)ccnc2O1 | 4.204
C-C: NCc1[c]ccnc1 + [CH2]c1ccnc2c1CC(C(F)F)O2 | 4.040
C-C: [CH2]c1ccncc1CN + FC(F)C1Cc2[c]ccnc2O1 | 4.095
C-C: NCc1cnccc1Cc1ccnc2c1C[CH]O2 + F[CH]F | 3.936
C-F: NCc1cnccc1Cc1ccnc2c1CC([CH]F)O2 + fluorine atom, [F] | 5.243
N-H: [NH]Cc1cnccc1Cc1ccnc2c1CC(C(F)F)O2 + hydrogen atom, [H] | 4.340
C-H: N[CH]c1cnccc1Cc1ccnc2c1CC(C(F)F)O2 + hydrogen atom, [H] | 3.507
C-H: NCc1[c]nccc1Cc1ccnc2c1CC(C(F)F)O2 + hydrogen atom, [H] | 4.646
C-H: NCc1cn[c]cc1Cc1ccnc2c1CC(C(F)F)O2 + hydrogen atom, [H] | 4.657
C-H: NCc1cnc[c]c1Cc1ccnc2c1CC(C(F)F)O2 + hydrogen atom, [H] | 4.892
C-H: NCc1cnccc1[CH]c1ccnc2c1CC(C(F)F)O2 + hydrogen atom, [H] | 3.782
C-H: NCc1cnccc1Cc1[c]cnc2c1CC(C(F)F)O2 + hydrogen atom, [H] | 4.972
C-H: NCc1cnccc1Cc1c[c]nc2c1CC(C(F)F)O2 + hydrogen atom, [H] | 4.713
C-H: NCc1cnccc1Cc1ccnc2c1[CH]C(C(F)F)O2 + hydrogen atom, [H] | 3.740
C-H: NCc1cnccc1Cc1ccnc2c1C[C](C(F)F)O2 + hydrogen atom, [H] | 4.117
C-H: NCc1cnccc1Cc1ccnc2c1CC([C](F)F)O2 + hydrogen atom, [H] | 4.461

**NCc1cnn[nH]1**

C-N: amino radical, [NH2] + [CH2]c1cnn[nH]1 | 3.258
C-C: [CH2]N + [c]1cnn[nH]1 | 4.602
N-H: [NH]Cc1cnn[nH]1 + hydrogen atom, [H] | 4.359
C-H: N[CH]c1cnn[nH]1 + hydrogen atom, [H] | 3.642
C-H: NCc1[c]nn[nH]1 + hydrogen atom, [H] | 5.182
N-H: NCC1=CN=N[N]1 + hydrogen atom, [H] | 4.591